# Computed isomers (gas phase, 298.15 K, ±0.18 kcal/mol)

## C3H6N2O3

| isomer | ΔH relative to the lowest isomer listed (kcal/mol) |
| --- | --- |
| NC[C@@H]1O[C@H]1[N+](=O)[O-] | 0.0 |
| NC[C@@H]1O[C@@H]1[N+](=O)[O-] | 2.2 |

## C8H19NO3SSi

| isomer | ΔH relative to the lowest isomer listed (kcal/mol) |
| --- | --- |
| CO/C(C[Si](C)(C)C)=N\CS(C)(=O)=O | 4.8 |
| CO/C(C[Si](C)(C)C)=N/CS(C)(=O)=O | 0.0 |

## C5H7FO

| isomer | ΔH relative to the lowest isomer listed (kcal/mol) |
| --- | --- |
| C=CC[C@@H]1O[C@@H]1F | 0.1 |
| C=CC[C@@H]1O[C@H]1F | 0.0 |